Enthalpies of isomers, computed (isolated molecules, 298.15 K)

C7H11N3O (±0.02 eV):

{"isomer": "Cc1nc(O)cc(N(C)C)n1", "relative_enthalpy_ev": 0.000}
{"isomer": "C[C@@H](N)c1nccnc1CO", "relative_enthalpy_ev": 0.820}
{"isomer": "CN(C)c1cc(NO)ccn1", "relative_enthalpy_ev": 2.269}

C10H18N2O3 (±0.011 eV):

{"isomer": "C[C@@H]1CO[C@@H]2N[C@H]([N+](=O)[O-])C[C@@H](C)[C@@H]2C1", "relative_enthalpy_ev": 0.000}
{"isomer": "C[C@@H]1CO[C@H]2N[C@@H]([N+](=O)[O-])C[C@@H](C)[C@H]2C1", "relative_enthalpy_ev": 0.035}
{"isomer": "C[C@@H]1CO[C@H]2N[C@@H]([N+](=O)[O-])C[C@H](C)[C@@H]2C1", "relative_enthalpy_ev": 0.037}
{"isomer": "C[C@@H]1CO[C@@H]2N[C@@H]([N+](=O)[O-])C[C@@H](C)[C@H]2C1", "relative_enthalpy_ev": 0.204}

C10H10ClFO2 (±0.03 eV):

{"isomer": "O=C(O)C[C@@H](F)Cc1ccc(Cl)cc1", "relative_enthalpy_ev": 0.000}
{"isomer": "O=C(O)CC[C@@H](F)c1ccc(Cl)cc1", "relative_enthalpy_ev": 0.015}
{"isomer": "O=C(O)[C@@H](CCCl)c1ccc(F)cc1", "relative_enthalpy_ev": 0.075}
{"isomer": "O=C(O)[C@@H](CCF)c1ccc(Cl)cc1", "relative_enthalpy_ev": 0.154}
{"isomer": "O=C(O)[C@@H](Cl)CCc1ccc(F)cc1", "relative_enthalpy_ev": 0.217}
{"isomer": "CC(=O)O[C@@H](Cl)Cc1ccc(F)cc1", "relative_enthalpy_ev": 0.337}
{"isomer": "CC(=O)O[C@@H](CF)c1ccc(Cl)cc1", "relative_enthalpy_ev": 0.478}
{"isomer": "COC(=O)C[C@@H](F)c1ccc(Cl)cc1", "relative_enthalpy_ev": 0.529}
{"isomer": "O=C(Cc1ccc(Cl)cc1)C[C@@H](O)F", "relative_enthalpy_ev": 0.532}
{"isomer": "O=C(CCF)OCc1ccc(Cl)cc1", "relative_enthalpy_ev": 0.601}
{"isomer": "O=C(CCl)C[C@@H](O)c1ccc(F)cc1", "relative_enthalpy_ev": 0.980}
{"isomer": "O=C(CF)C[C@@H](O)c1ccc(Cl)cc1", "relative_enthalpy_ev": 1.019}

C12H12N4 (±0.03 eV):

{"isomer": "C(=C\\[C@@H]1Cc2cccnc2C1)/c1cn[nH]n1", "relative_enthalpy_ev": 0.000}
{"isomer": "NCc1ncc(/C=C/c2ccccc2)nn1", "relative_enthalpy_ev": 0.359}

C5H9BO4S (±0.02 eV):

{"isomer": "CSC(=O)CCC(=O)B(O)O", "relative_enthalpy_ev": 0.000}
{"isomer": "OB(O)CC(=S)OC[C@@H]1CO1", "relative_enthalpy_ev": 1.463}
{"isomer": "OB(O)COC(=S)C[C@@H]1CO1", "relative_enthalpy_ev": 1.547}

C13H25NSi (±0.011 eV):

{"isomer": "C=C[C@@H]1CC[C@@]2([Si](C)(C)C)CCNC[C@@H]12", "relative_enthalpy_ev": 0.000}
{"isomer": "C=C[C@@H]1CC[C@]2([Si](C)(C)C)CCNC[C@H]12", "relative_enthalpy_ev": 0.048}
{"isomer": "C=C[C@@H]1CC[C@]2([Si](C)(C)C)CCNC[C@@H]12", "relative_enthalpy_ev": 0.174}
{"isomer": "C=C[C@@H]1CC[C@@]2([Si](C)(C)C)CCNC[C@H]12", "relative_enthalpy_ev": 0.334}

C14H26N2S (±0.012 eV):

{"isomer": "CN(C1CCCCC1)[C@@H]1C[C@@H]2CSCC[C@@H]2N1", "relative_enthalpy_ev": 0.000}
{"isomer": "CN(C1CCCCC1)[C@@H]1C[C@H]2CSCC[C@@H]2N1", "relative_enthalpy_ev": 0.061}
{"isomer": "CN(C1CCCCC1)[C@@H]1C[C@H]2CSCC[C@H]2N1", "relative_enthalpy_ev": 0.154}
{"isomer": "CN(C1CCCCC1)[C@@H]1C[C@@H]2CSCC[C@H]2N1", "relative_enthalpy_ev": 0.235}

C13H10FN (±0.011 eV):

{"isomer": "N#C[C@H]1C=C[C@@H](c2ccc(F)cc2)C=C1", "relative_enthalpy_ev": 0.000}
{"isomer": "N#C[C@H]1C=C[C@H](c2ccc(F)cc2)C=C1", "relative_enthalpy_ev": 0.014}